**Acidities, computed (gas phase, 298.15 K, ±0.4 kcal/mol)**

**C#CC(O)CC(C)=O**

ion formed: atom | deprotonation enthalpy (kcal/mol)
C#CC(O)CC([CH2-])=O: C | 352.0
C#CC(O)[CH-]C(C)=O: C | 353.2
C#CC([O-])CC(C)=O: O | 359.0
[C-]#CC(O)CC(C)=O: C | 367.3

**C#CCCCS**

C#CCCC[S-]: S | 350.1
[C-]#CCCCS: C | 374.7

**C=CCS(=O)(=O)O**

C=CCS(=O)(=O)[O-]: O | 317.1
C=C[CH-]S(=O)(=O)O: C | 351.2